## Conformers (computed, gas phase, atoms numbered as in the SMILES, hydrogens last, machine-learned potential, ±0.4 kJ/mol)

### CC(C)[C@]12CNCC[C@H]1CC[C@@H]1SCCCC[C@@H]1O2

conformer	shape	ΔE (kJ/mol)
1	C1-C2-C4-C5 -175°; C2 on C4 axial; O19 on C4 equatorial; C10 on C9 axial	0.0
2	C1-C2-C4-C5 66°; C2 on C4 axial; O19 on C4 equatorial; C10 on C9 axial	10.1
3	C1-C2-C4-C5 171°; C2 on C4 axial; O19 on C4 equatorial; C10 on C9 axial	15.0
4	C1-C2-C4-C5 -47°; C2 on C4 axial; O19 on C4 equatorial; C10 on C9 axial	23.1
5	C1-C2-C4-C5 155°; C2 on C4 axial; O19 on C4 equatorial; C10 on C9 axial	26.7

### CC(C)[C@]12CS[C@@H]1SCSCC[C@@H]2S(=O)(=O)Nc1ccncn1

conformer	shape	ΔE (kJ/mol)
1	C1-C2-C4-C5 48°; C12-C13-S14-O15 -25°; C13-S14-N17-C18 78°; S14-N17-C18-C19 152°	0.0
2	C1-C2-C4-C5 -176°; C12-C13-S14-O15 -45°; C13-S14-N17-C18 57°; S14-N17-C18-C19 34°	0.3
3	C1-C2-C4-C5 -178°; C12-C13-S14-O15 65°; C13-S14-N17-C18 -70°; S14-N17-C18-C19 -14°	6.9
4	C1-C2-C4-C5 -51°; C12-C13-S14-O15 68°; C13-S14-N17-C18 -69°; S14-N17-C18-C19 -19°	8.0
5	C1-C2-C4-C5 -177°; C12-C13-S14-O15 60°; C13-S14-N17-C18 -80°; S14-N17-C18-C19 -148°	8.4

### CC(C)[C@]12CSCC[C@H]1C[C@@H](C(=O)O)[C@H](CO)CO2

conformer	shape	ΔE (kJ/mol)
1	C1-C2-C4-C5 -62°; C10-C11-C12-O13 -112°; C11-C12-O14-H37 -178°; C11-C15-C16-O17 -66°; C15-C16-O17-H41 169°; C2 on C4 axial; O19 on C4 equatorial; C10 on C9 axial	0.0
2	C1-C2-C4-C5 -172°; C10-C11-C12-O13 -127°; C11-C12-O14-H37 179°; C11-C15-C16-O17 -59°; C15-C16-O17-H41 -48°; C2 on C4 axial; O19 on C4 equatorial; C10 on C9 axial; hydrogen bond O17-H···O19 2.01 Å	1.2
3	C1-C2-C4-C5 85°; C10-C11-C12-O13 -144°; C11-C12-O14-H37 178°; C11-C15-C16-O17 -49°; C15-C16-O17-H41 83°; C2 on C4 axial; O19 on C4 equatorial; C10 on C9 axial; hydrogen bond O17-H···O13 2.26 Å	3.2
4	C1-C2-C4-C5 -178°; C10-C11-C12-O13 -136°; C11-C12-O14-H37 178°; C11-C15-C16-O17 172°; C15-C16-O17-H41 -77°; C2 on C4 axial; O19 on C4 equatorial; C10 on C9 axial	10.1
5	C1-C2-C4-C5 -56°; C10-C11-C12-O13 74°; C11-C12-O14-H37 177°; C11-C15-C16-O17 -178°; C15-C16-O17-H41 -75°; C2 on C4 axial; O19 on C4 equatorial; C10 on C9 axial	12.8

### CC(C)[C@]12CSCC[C@H]1CCCNCO2

conformer	shape	ΔE (kJ/mol)
1	C1-C2-C4-C5 -65°; C2 on C4 axial; O15 on C4 equatorial; C10 on C9 axial	0.0
2	C1-C2-C4-C5 -50°; C2 on C4 equatorial; O15 on C4 axial; C10 on C9 equatorial	12.3
3	C1-C2-C4-C5 170°; C2 on C4 axial; O15 on C4 equatorial; C10 on C9 axial	13.5
4	C1-C2-C4-C5 -55°	21.2
5	C1-C2-C4-C5 155°; C2 on C4 axial; O15 on C4 equatorial; C10 on C9 axial	30.9

### CC(C)[C@]12CSCC[C@@H]1CCCNCO2

conformer	shape	ΔE (kJ/mol)
1	C1-C2-C4-C5 -58°; C2 on C4 axial; O15 on C4 equatorial; C10 on C9 equatorial	0.0
2	C1-C2-C4-C5 91°; C2 on C4 axial; O15 on C4 equatorial; C10 on C9 equatorial	13.3
3	C1-C2-C4-C5 -55°	25.1
4	C1-C2-C4-C5 -143°	27.2

### CC(C)[C@]12NC[C@H]1CCCCO2

conformer	shape	ΔE (kJ/mol)
1	C1-C2-C4-N5 49°	0.0
2	C1-C2-C4-N5 166°	7.8
3	C1-C2-C4-N5 -68°	11.1
4	C1-C2-C4-N5 176°	16.0
5	C1-C2-C4-N5 160°	18.1